**Calculated conformers (gas phase, atoms numbered as in the SMILES, hydrogens last, machine-learned potential, ±0.4 kJ/mol)**

**CC(C)(c1cccc(OC(=O)[C@@H]2CCC[C@@H]3C[C@@H]32)c1)c1cnc[nH]1**

| conformer | shape | energy above the lowest (kJ/mol) |
| --- | --- | --- |
| 1 | C1-C2-C4-C5 19°; C7-C8-O9-C10 124°; C8-O9-C10-O11 -3°; O9-C10-C12-C13 36°; C1-C2-C20-C21 27°; hydrogen bond N24-H···O11 2.24 Å | 0.0 |
| 2 | C1-C2-C4-C5 65°; C7-C8-O9-C10 121°; C8-O9-C10-O11 3°; O9-C10-C12-C13 -161°; C1-C2-C20-C21 10° | 0.2 |
| 3 | C1-C2-C4-C5 -170°; C7-C8-O9-C10 -129°; C8-O9-C10-O11 4°; O9-C10-C12-C13 -167°; C1-C2-C20-C21 -108° | 2.0 |
| 4 | C1-C2-C4-C5 168°; C7-C8-O9-C10 64°; C8-O9-C10-O11 4°; O9-C10-C12-C13 -166°; C1-C2-C20-C21 105° | 2.4 |
| 5 | C1-C2-C4-C5 -99°; C7-C8-O9-C10 -111°; C8-O9-C10-O11 1°; O9-C10-C12-C13 -35°; C1-C2-C20-C21 23° | 4.7 |

**CC(C)(c1cccc(OC(=O)[C@@H]2CCC[C@H]3C[C@@H]32)c1)c1cnc[nH]1**

| conformer | shape | energy above the lowest (kJ/mol) |
| --- | --- | --- |
| 1 | C1-C2-C4-C5 -19°; C7-C8-O9-C10 -124°; C8-O9-C10-O11 1°; O9-C10-C12-C13 -154°; C1-C2-C20-C21 -28°; hydrogen bond N24-H···O11 2.26 Å | 0.0 |
| 2 | C1-C2-C4-C5 56°; C7-C8-O9-C10 115°; C8-O9-C10-O11 2°; O9-C10-C12-C13 -153°; C1-C2-C20-C21 14° | 2.6 |
| 3 | C1-C2-C4-C5 60°; C7-C8-O9-C10 117°; C8-O9-C10-O11 2°; O9-C10-C12-C13 -152°; C1-C2-C20-C21 10° | 2.7 |
| 4 | C1-C2-C4-C5 66°; C7-C8-O9-C10 112°; C8-O9-C10-O11 3°; O9-C10-C12-C13 -157°; C1-C2-C20-C21 9° | 2.8 |
| 5 | C1-C2-C4-C5 26°; C7-C8-O9-C10 -115°; C8-O9-C10-O11 2°; O9-C10-C12-C13 89°; C1-C2-C20-C21 -98° | 7.9 |

**CC(C)(c1ccccc1)[C@@H](C(F)F)S(C)(=O)=O**

| conformer | shape | energy above the lowest (kJ/mol) |
| --- | --- | --- |
| 1 | C1-C2-C4-C5 -176°; C1-C2-C10-C11 -54°; C2-C10-C11-F12 -154°; C2-C10-S14-C15 -166° | 0.0 |
| 2 | C1-C2-C4-C5 23°; C1-C2-C10-C11 149°; C2-C10-C11-F12 50°; C2-C10-S14-C15 -75° | 1.0 |
| 3 | C1-C2-C4-C5 64°; C1-C2-C10-C11 42°; C2-C10-C11-F12 -78°; C2-C10-S14-C15 53° | 7.2 |
| 4 | C1-C2-C4-C5 62°; C1-C2-C10-C11 45°; C2-C10-C11-F12 174°; C2-C10-S14-C15 152° | 7.2 |
| 5 | C1-C2-C4-C5 -178°; C1-C2-C10-C11 -43°; C2-C10-C11-F12 -47°; C2-C10-S14-C15 -175° | 8.4 |

**CC(C)(c1ccccc1)C(F)(F)F**

| conformer | shape | energy above the lowest (kJ/mol) |
| --- | --- | --- |
| 1 | C1-C2-C4-C5 -170°; C1-C2-C10-F11 -65° | 0.0 |
| 2 | C1-C2-C4-C5 120°; C1-C2-C10-F11 178° | 4.8 |

**CC(C)(c1ccccn1)[C@@H](C=O)NN**

| conformer | shape | energy above the lowest (kJ/mol) |
| --- | --- | --- |
| 1 | C1-C2-C4-C5 122°; C1-C2-C10-C11 54°; C2-C10-C11-O12 132°; C2-C10-N13-N14 160°; C10-N13-N14-H28 -159° | 0.0 |
| 2 | C1-C2-C4-C5 117°; C1-C2-C10-C11 172°; C2-C10-C11-O12 114°; C2-C10-N13-N14 166°; C10-N13-N14-H28 -156° | 1.8 |
| 3 | C1-C2-C4-C5 -7°; C1-C2-C10-C11 177°; C2-C10-C11-O12 141°; C2-C10-N13-N14 -76°; C10-N13-N14-H28 -38°; hydrogen bond N14-H···O12 2.29 Å | 8.5 |

**CC(C)(c1ccncc1)c1cncc([Si](C)(C)C)c1**

| conformer | shape | energy above the lowest (kJ/mol) |
| --- | --- | --- |
| 1 | C1-C2-C4-C5 109°; C1-C2-C10-C11 -10°; C13-C14-Si15-C16 0° | 0.0 |
| 2 | C1-C2-C4-C5 173°; C1-C2-C10-C11 109°; C13-C14-Si15-C16 26° | 0.7 |
| 3 | C1-C2-C4-C5 108°; C1-C2-C10-C11 173°; C13-C14-Si15-C16 0° | 1.6 |
| 4 | C1-C2-C4-C5 10°; C1-C2-C10-C11 68°; C13-C14-Si15-C16 59° | 2.1 |